Calculated isomers (gas phase, 298.15 K, from a machine-learned potential, ±0.4 kcal/mol)

C17H18N2

| isomer | ΔH relative to the lowest isomer listed (kcal/mol) |
| --- | --- |
| C(=C\C1CCC1)/c1cc2ccnnc2c2c1CCC2 | 0.0 |
| C(=C/C1CCC1)/c1cc2ccnnc2c2c1CCC2 | 2.0 |

C6H6BrF3O

| isomer | ΔH relative to the lowest isomer listed (kcal/mol) |
| --- | --- |
| C=CO[C@@H](/C=C\Br)C(F)(F)F | 0.0 |
| C#CC[C@@H](Br)COC(F)(F)F | 2.1 |
| C#C[C@@H](Br)CCOC(F)(F)F | 3.4 |